## Computed reaction energies (isolated molecules, 298.15 K, machine-learned potential, ±3 kJ/mol)

{"reaction": "CC(=O)Oc1ccc(OC(C)=O)s1 + C -> CC + CC(=O)Oc1ccc(OC=O)s1", "type": "exchange of groups with methane", "delta_h_kj_per_mol": 49.9, "gibbs_energy_of_reaction_kj_per_mol": 48.6}
{"reaction": "CC(=O)Oc1ccc(OC(C)=O)s1 + O[N+](=O)[O-] -> CC(=O)Oc1cc([N+](=O)[O-])c(OC(C)=O)s1 + O", "type": "nitration of the aromatic ring with nitric acid", "delta_h_kj_per_mol": -118.8, "gibbs_energy_of_reaction_kj_per_mol": -110.6}
{"reaction": "CC(=O)Oc1ccc(OC(C)=O)s1 + ClCl -> CC(=O)Oc1ccc(OC(=O)CCl)s1 + Cl", "type": "chlorination of a saturated carbon", "delta_h_kj_per_mol": -86.6, "gibbs_energy_of_reaction_kj_per_mol": -83.1}
{"reaction": "CC(=O)Oc1ccc(OC(C)=O)s1 + ClCl -> CC(=O)Oc1cc(Cl)c(OC(C)=O)s1 + Cl", "type": "chlorination of the aromatic ring", "delta_h_kj_per_mol": -108.9, "gibbs_energy_of_reaction_kj_per_mol": -106.9}
{"reaction": "CC(=O)Oc1ccc(OC(C)=O)s1 + O -> CC(=O)O + CC(=O)Oc1ccc(O)s1", "type": "hydrolysis of the C(=O)-O bond", "delta_h_kj_per_mol": 0.3, "gibbs_energy_of_reaction_kj_per_mol": -7.1}
{"reaction": "C#CCC(C=C)OC(C)=O + O -> C#CCC(OC(C)=O)C(C)O", "type": "addition of water to the C=C bond", "delta_h_kj_per_mol": -55.5, "gibbs_energy_of_reaction_kj_per_mol": -8.7}
{"reaction": "C#CCC(C=C)OC(C)=O + Br -> C#CCC(CCBr)OC(C)=O", "type": "addition of hydrogen bromide to the C=C bond", "delta_h_kj_per_mol": -76.2, "gibbs_energy_of_reaction_kj_per_mol": -32.5}
{"reaction": "C#CCC(C=C)OC(C)=O + [H][H] -> C=CCC(C=C)OC(C)=O", "type": "hydrogenation of the C#C bond to C=C", "delta_h_kj_per_mol": -169.7, "gibbs_energy_of_reaction_kj_per_mol": -132.8}
{"reaction": "C#CCC(C=C)OC(C)=O + ClCl -> C#CCC(Cl)(C=C)OC(C)=O + Cl", "type": "chlorination of a saturated carbon", "delta_h_kj_per_mol": -114.1, "gibbs_energy_of_reaction_kj_per_mol": -109.3}
{"reaction": "C#CCC(C=C)OC(C)=O + ClCl -> C#CCC(C=C)OC(=O)CCl + Cl", "type": "chlorination of a saturated carbon", "delta_h_kj_per_mol": -96.1, "gibbs_energy_of_reaction_kj_per_mol": -92.3}
{"reaction": "C#CCC(C=C)OC(C)=O + C -> C#CCC(C)OC(C)=O + C=C", "type": "exchange of groups with methane", "delta_h_kj_per_mol": 12.5, "gibbs_energy_of_reaction_kj_per_mol": 8.7}
{"reaction": "C#CCC(C=C)OC(C)=O + [H][H] -> C#CCC(CC)OC(C)=O", "type": "hydrogenation of the C=C bond", "delta_h_kj_per_mol": -134.9, "gibbs_energy_of_reaction_kj_per_mol": -99.2}
{"reaction": "C#CCC(C=C)OC(C)=O + C=CC=C -> C#CCC(OC(C)=O)C1CC=CCC1", "type": "Diels-Alder reaction with 1,3-butadiene", "delta_h_kj_per_mol": -173.1, "gibbs_energy_of_reaction_kj_per_mol": -110.1}
{"reaction": "COC1CCCC1C=O + CN -> CN=CC1CCCC1OC + O", "type": "imine formation with methylamine", "delta_h_kj_per_mol": -21.0, "gibbs_energy_of_reaction_kj_per_mol": -14.2}
{"reaction": "COC1CCCC1C=O + C -> C=O + COC1CCCC1C", "type": "exchange of groups with methane", "delta_h_kj_per_mol": 44.5, "gibbs_energy_of_reaction_kj_per_mol": 38.3}
{"reaction": "COC1CCCC1C=O + C#N -> COC1CCCC1C(O)C#N", "type": "addition of hydrogen cyanide to the carbonyl group", "delta_h_kj_per_mol": -70.3, "gibbs_energy_of_reaction_kj_per_mol": -20.4}
{"reaction": "COC1CCCC1C=O + O -> COC1CCCC1C(O)O", "type": "hydration of the carbonyl group", "delta_h_kj_per_mol": -38.4, "gibbs_energy_of_reaction_kj_per_mol": 11.0}
{"reaction": "COC1CCCC1C=O + ClCl -> COC1CCCC1(Cl)C=O + Cl", "type": "chlorination of a saturated carbon", "delta_h_kj_per_mol": -125.9, "gibbs_energy_of_reaction_kj_per_mol": -124.1}
{"reaction": "COC1CCCC1C=O + [H][H] -> COC1CCCC1CO", "type": "hydrogenation of the C=O bond", "delta_h_kj_per_mol": -76.3, "gibbs_energy_of_reaction_kj_per_mol": -37.3}
{"reaction": "COC1CCCC1C=O + OO -> COC1CCCC1C(=O)O + O", "type": "oxidation of the C(=O)-H group with hydrogen peroxide", "delta_h_kj_per_mol": -372.2, "gibbs_energy_of_reaction_kj_per_mol": -364.8}
{"reaction": "COC1CCCC1C=O + ClCl -> COC1CCC(Cl)C1C=O + Cl", "type": "chlorination of a saturated carbon", "delta_h_kj_per_mol": -127.5, "gibbs_energy_of_reaction_kj_per_mol": -123.0}
{"reaction": "CS(=O)(=O)Oc1ccc(C2CC2)cc1 + O[N+](=O)[O-] -> CS(=O)(=O)Oc1ccc(C2CC2)cc1[N+](=O)[O-] + O", "type": "nitration of the aromatic ring with nitric acid", "delta_h_kj_per_mol": -104.8, "gibbs_energy_of_reaction_kj_per_mol": -99.0}
{"reaction": "CS(=O)(=O)Oc1ccc(C2CC2)cc1 + O[N+](=O)[O-] -> CS(=O)(=O)Oc1ccc(C2CC2)c([N+](=O)[O-])c1 + O", "type": "nitration of the aromatic ring with nitric acid", "delta_h_kj_per_mol": -110.6, "gibbs_energy_of_reaction_kj_per_mol": -104.5}
{"reaction": "CS(=O)(=O)Oc1ccc(C2CC2)cc1 + [H][H] -> CC(C)c1ccc(OS(C)(=O)=O)cc1", "type": "opening of the three-membered ring with hydrogen", "delta_h_kj_per_mol": -153.3, "gibbs_energy_of_reaction_kj_per_mol": -120.6}
{"reaction": "CS(=O)(=O)Oc1ccc(C2CC2)cc1 + ClCl -> CS(=O)(=O)Oc1ccc(C2(Cl)CC2)cc1 + Cl", "type": "chlorination of a saturated carbon", "delta_h_kj_per_mol": -117.3, "gibbs_energy_of_reaction_kj_per_mol": -114.5}
{"reaction": "CS(=O)(=O)Oc1ccc(C2CC2)cc1 + ClCl -> CS(=O)(=O)Oc1ccc(C2CC2)c(Cl)c1 + Cl", "type": "chlorination of the aromatic ring", "delta_h_kj_per_mol": -118.4, "gibbs_energy_of_reaction_kj_per_mol": -116.4}
{"reaction": "CS(=O)(=O)Oc1ccc(C2CC2)cc1 + ClCl -> CS(=O)(=O)Oc1ccc(C2CC2)cc1Cl + Cl", "type": "chlorination of the aromatic ring", "delta_h_kj_per_mol": -113.4, "gibbs_energy_of_reaction_kj_per_mol": -111.9}
{"reaction": "CS(=O)(=O)Oc1ccc(C2CC2)cc1 + [H][H] -> CCCc1ccc(OS(C)(=O)=O)cc1", "type": "opening of the three-membered ring with hydrogen", "delta_h_kj_per_mol": -149.6, "gibbs_energy_of_reaction_kj_per_mol": -118.5}
{"reaction": "CS(=O)(=O)Oc1ccc(C2CC2)cc1 + O -> CS(=O)(=O)O + Oc1ccc(C2CC2)cc1", "type": "hydrolysis of the sulfonate or sulfate", "delta_h_kj_per_mol": 0.7, "gibbs_energy_of_reaction_kj_per_mol": -7.9}
{"reaction": "C=CCCC(CC)CO + Cl -> CCC(CO)CCCCCl", "type": "addition of hydrogen chloride to the C=C bond", "delta_h_kj_per_mol": -61.1, "gibbs_energy_of_reaction_kj_per_mol": -15.0}
{"reaction": "C=CCCC(CC)CO + Cl -> CCC(CO)CCC(C)Cl", "type": "addition of hydrogen chloride to the C=C bond", "delta_h_kj_per_mol": -74.8, "gibbs_energy_of_reaction_kj_per_mol": -26.8}
{"reaction": "C=CCCC(CC)CO + C=CC=C -> CCC(CO)CCC1CC=CCC1", "type": "Diels-Alder reaction with 1,3-butadiene", "delta_h_kj_per_mol": -164.1, "gibbs_energy_of_reaction_kj_per_mol": -100.8}
{"reaction": "C=CCCC(CC)CO -> C=CCCC(C=O)CC + [H][H]", "type": "loss of hydrogen from the alcohol", "delta_h_kj_per_mol": 65.1, "gibbs_energy_of_reaction_kj_per_mol": 30.2}
{"reaction": "C=CCCC(CC)CO + Br -> CCC(CO)CCC(C)Br", "type": "addition of hydrogen bromide to the C=C bond", "delta_h_kj_per_mol": -85.2, "gibbs_energy_of_reaction_kj_per_mol": -38.3}
{"reaction": "C=CCCC(CC)CO + BrBr -> CCC(CO)CCC(Br)CBr", "type": "addition of bromine to the C=C bond", "delta_h_kj_per_mol": -126.5, "gibbs_energy_of_reaction_kj_per_mol": -77.4}
{"reaction": "C=CCCC(CC)CO + [H][H] -> CCCCC(CC)CO", "type": "hydrogenation of the C=C bond", "delta_h_kj_per_mol": -125.6, "gibbs_energy_of_reaction_kj_per_mol": -88.8}
{"reaction": "C=CCCC(CC)CO + ClCl -> C=CC(Cl)CC(CC)CO + Cl", "type": "chlorination of a saturated carbon", "delta_h_kj_per_mol": -130.6, "gibbs_energy_of_reaction_kj_per_mol": -126.3}
{"reaction": "CC(=O)NC1CCCC1N(C)C + ClCl -> CC(=O)NC1CC(Cl)CC1N(C)C + Cl", "type": "chlorination of a saturated carbon", "delta_h_kj_per_mol": -129.1, "gibbs_energy_of_reaction_kj_per_mol": -125.9}
{"reaction": "CC(=O)NC1CCCC1N(C)C + ClCl -> CC(=O)NC1(Cl)CCCC1N(C)C + Cl", "type": "chlorination of a saturated carbon", "delta_h_kj_per_mol": -125.1, "gibbs_energy_of_reaction_kj_per_mol": -120.3}
{"reaction": "CC(=O)NC1CCCC1N(C)C + C -> CC + CN(C)C1CCCC1NC=O", "type": "exchange of groups with methane", "delta_h_kj_per_mol": 36.7, "gibbs_energy_of_reaction_kj_per_mol": 35.9}
{"reaction": "CC(=O)NC1CCCC1N(C)C + O -> CC(=O)O + CN(C)C1CCCC1N", "type": "hydrolysis of the C(=O)-N bond", "delta_h_kj_per_mol": 29.3, "gibbs_energy_of_reaction_kj_per_mol": 23.6}
{"reaction": "Nc1cncnc1SC1CCCNC1 + ClCl -> Nc1cnc(Cl)nc1SC1CCCNC1 + Cl", "type": "chlorination of the aromatic ring", "delta_h_kj_per_mol": -125.3, "gibbs_energy_of_reaction_kj_per_mol": -122.5}
{"reaction": "Nc1cncnc1SC1CCCNC1 + OO -> Nc1cncnc1S(=O)C1CCCNC1 + O", "type": "oxidation of the sulfur atom with hydrogen peroxide", "delta_h_kj_per_mol": -203.8, "gibbs_energy_of_reaction_kj_per_mol": -196.4}
{"reaction": "Nc1cncnc1SC1CCCNC1 + ClCl -> Nc1cncnc1SC1CCC(Cl)NC1 + Cl", "type": "chlorination of a saturated carbon", "delta_h_kj_per_mol": -153.2, "gibbs_energy_of_reaction_kj_per_mol": -149.7}
{"reaction": "Nc1cncnc1SC1CCCNC1 + ClCl -> Nc1c(Cl)ncnc1SC1CCCNC1 + Cl", "type": "chlorination of the aromatic ring", "delta_h_kj_per_mol": -132.9, "gibbs_energy_of_reaction_kj_per_mol": -128.4}
{"reaction": "Nc1cncnc1SC1CCCNC1 + ClCl -> Nc1cncnc1SC1CNCCC1Cl + Cl", "type": "chlorination of a saturated carbon", "delta_h_kj_per_mol": -127.0, "gibbs_energy_of_reaction_kj_per_mol": -122.9}
{"reaction": "Nc1cncnc1SC1CCCNC1 + O[N+](=O)[O-] -> Nc1c(SC2CCCNC2)ncnc1[N+](=O)[O-] + O", "type": "nitration of the aromatic ring with nitric acid", "delta_h_kj_per_mol": -121.9, "gibbs_energy_of_reaction_kj_per_mol": -114.1}
{"reaction": "Nc1cncnc1SC1CCCNC1 + O[N+](=O)[O-] -> Nc1cnc([N+](=O)[O-])nc1SC1CCCNC1 + O", "type": "nitration of the aromatic ring with nitric acid", "delta_h_kj_per_mol": -112.3, "gibbs_energy_of_reaction_kj_per_mol": -105.9}